## Geometry (computed, isolated molecules, Å, at the energy minimum)

### C=C(CC)[C@@]12CC[C@H](Cl)NCC[C@@]1(N)CCC[C@@H](C)C2, C17H31ClN2

Rotational constants (GHz): 0.459, 0.225, 0.199

51
C17H31ClN2
H 2.8429 -1.2860 -2.5087
H -2.8346 -1.5084 0.2877
H 0.2942 -0.4295 -2.2446
H 0.7537 -2.9997 0.2190
H 2.4483 -2.7940 -0.4564
H -2.2397 1.7877 -0.6976
N -1.8221 1.1253 -0.0521
Cl -0.4148 4.0628 3.2467
H -2.7296 -0.6004 -1.9353
H 2.6067 0.8068 -0.2924
H 1.5621 2.7976 3.1482
H 2.1606 0.3283 -2.6888
H 1.6908 4.0554 1.2330
H -0.8269 3.3377 0.5180
H 1.0700 -0.3818 2.3874
C -0.6583 0.0108 -1.9540
H 3.8749 0.1363 -2.3545
H 3.4964 -0.6732 -0.1311
C -1.6097 -2.2907 -1.2373
C 1.4024 -0.9998 -0.1475
H 0.3774 4.1248 -0.4755
H -0.2163 1.1938 3.4718
H -2.9552 -3.9186 0.5160
C -1.7457 -1.0487 -2.1051
H -0.2536 -1.9483 1.6494
C -0.5071 0.7198 -0.5799
H -0.8760 0.7876 -2.6925
C -0.0209 1.4859 2.4416
C 0.7203 2.8063 2.4615
H -1.4062 -0.6679 1.8019
C -2.1215 -3.3770 0.9628
C 1.5274 -2.3313 -0.1223
C 0.1789 3.2260 0.1089
C 0.1938 -0.2561 0.4530
H -0.2643 2.4405 -1.7781
H -0.9824 1.6277 1.9551
N 1.1676 3.1962 1.1846
H -0.6297 -2.7415 -1.3876
H -2.3447 -3.0236 -1.5816
H 1.7622 0.8913 1.4269
C -1.8811 -2.0490 0.2466
H 1.2598 1.8732 -1.1718
H -2.3433 -3.2195 2.0185
C -0.8403 -1.2399 1.0629
H -1.7417 -1.3556 -3.1535
H -1.2361 -4.0132 0.8998
C 0.2281 2.0547 -0.8798
C 2.8856 -0.2639 -2.1333
C 2.6317 -0.2273 -0.6258
H -2.4523 0.3368 -0.0189
C 0.8181 0.4316 1.7047

### N#Cc1cccc(CN)c1O, C8H8N2O

Rotational constants (GHz): 1.763, 0.943, 0.630

19
C8H8N2O
C 0.5157 1.0088 -1.6498
H -0.1265 -2.6176 2.2742
H 1.4604 1.5197 -1.4520
H -0.4145 2.1666 0.1765
H -1.4172 1.6465 -1.9371
H 0.7063 -1.6881 -1.8218
C 0.3094 -2.3192 0.1902
C 0.4472 -1.3706 -0.8198
C 0.2753 -0.0144 -0.5727
C -0.0715 0.4029 0.7224
N -0.5337 2.0382 -1.6383
C -0.5685 -0.1243 3.0601
H 0.4526 -3.3676 -0.0228
H -0.3044 2.7914 -2.2718
O -0.2596 1.6983 1.0256
C -0.2121 -0.5482 1.7396
N -0.8588 0.1816 4.1386
C -0.0135 -1.9047 1.4708
H 0.6134 0.5006 -2.6117

### C[C@@H](Br)O[C@]1(B(O)O)CCCN1, C6H13BBrNO3

Rotational constants (GHz): 1.027, 0.489, 0.381

25
C6H13BBrNO3
H -2.1087 -0.6581 -2.6099
H -0.3636 -1.7052 -1.0953
H -2.7996 -0.4100 2.6052
N 0.6533 -0.8777 0.9207
Br 1.6933 -1.0716 -2.2958
H 0.2491 -1.4434 1.6492
C 2.0037 -0.3810 1.2462
H 2.6744 1.6971 1.3637
H 2.2545 1.1401 -0.2627
C 1.9881 1.0773 0.7911
H 0.2224 2.3404 0.3915
O -1.8752 -0.4095 2.3468
C -0.2024 0.2006 0.5415
O -0.3166 0.3352 -0.9375
O -2.7446 0.4867 0.3446
H -2.4305 0.7755 -0.5184
C -1.0615 -0.7075 -2.9141
H -0.9190 -1.5749 -3.5527
B -1.6890 0.0833 1.0939
H -0.8105 0.1908 -3.4732
H 2.1876 -0.4528 2.3206
H 2.7599 -0.9634 0.7227
C -0.1996 -0.8067 -1.6832
H 0.3091 1.6607 2.0297
C 0.5254 1.4743 0.9751

### CCO[C@@H]1CCC[C@@H](B(O)O)C1, C8H17BO3

Rotational constants (GHz): 1.243, 0.594, 0.457

29
C8H17BO3
O 0.2916 -3.0200 2.4831
C 1.1797 -1.7569 -0.0796
H 1.0199 2.1704 -0.0611
C 1.7880 0.4551 -1.1150
H -1.9429 1.4627 0.3033
H 1.9170 0.9969 -2.0522
H -1.2833 -1.7817 3.7432
C -1.5033 1.9620 -0.5659
C 0.7121 1.1414 -0.2900
H -0.2929 0.8798 1.6139
H 0.9154 -3.3592 1.8404
H 2.7314 0.5155 -0.5653
C -2.5434 2.1476 -1.6447
H 0.5457 -1.0491 -2.0054
H -1.1138 2.9310 -0.2304
O -0.4497 1.1897 -1.1062
H -3.3817 2.7318 -1.2676
C 0.0936 -1.0778 0.7602
H 0.8993 -2.7899 -0.3070
H -2.9167 1.1809 -1.9775
H 1.3983 0.4340 1.5993
H 2.1112 -1.7963 0.4993
H -0.8285 -1.0641 0.1641
O -1.1444 -1.2441 2.9607
C 0.4729 0.3872 1.0158
C 1.4404 -1.0060 -1.3822
H 2.2481 -1.4829 -1.9394
B -0.2507 -1.8210 2.1071
H -2.1134 2.6632 -2.5010

### CCO[C@@H]1CCC[C@H](B(O)O)C1, C8H17BO3

Rotational constants (GHz): 1.227, 0.731, 0.556

29
C8H17BO3
H 2.1874 -1.2241 1.0468
H 0.9597 -0.5462 2.1012
H -2.1371 2.6995 0.4229
H 1.4117 -2.5819 -1.0944
H 0.4348 -1.0651 -2.7939
H 2.3443 -0.2932 -1.3992
H -0.3045 -2.9001 -1.2891
C 0.4135 -2.1615 -0.9310
B -1.3414 -1.7219 0.8893
H 0.8981 2.9914 0.1275
C 1.1707 -0.8209 1.0660
O -1.9756 -0.5403 1.0945
H -1.2824 4.2244 0.1751
H -0.6990 -0.4397 -1.6087
H -1.0422 3.3072 1.6691
C -0.0545 2.4821 -0.0526
C 0.2043 -1.9125 0.5744
O 0.0028 1.1825 0.5118
O -2.0881 -2.8697 0.9316
C 1.1989 0.4502 0.2277
C 0.3007 -0.8668 -1.7298
C -1.1985 3.2235 0.5958
H -0.2048 2.4209 -1.1336
H 0.4770 -2.8368 1.0926
C 1.3476 0.1343 -1.2560
H -1.3694 0.2082 0.9691
H -3.0136 -2.6680 1.0854
H 1.3180 1.0518 -1.8445
H 2.0416 1.0726 0.5520

### C#Cc1cccc2ccc(C)cc12, C13H10

Rotational constants (GHz): 1.173, 0.761, 0.463

23
C13H10
C -0.2684 1.2526 -2.5622
H -1.3300 -2.0966 2.4251
C -1.7041 -1.2555 0.5081
H 1.7264 0.4876 0.9100
C 1.7568 1.7269 -1.3035
C 2.8230 2.2843 -1.1991
C 0.2998 -0.8202 1.8033
H 3.7587 2.7781 -1.1148
H 1.3110 -2.1189 3.1801
H 0.5272 -0.7393 3.9353
H 0.1047 1.8959 -3.3459
C -1.9901 -0.2005 -1.7101
C 0.7675 -0.0025 0.8050
C -1.2360 -0.4147 -0.5324
C -1.5153 0.6161 -2.7043
C 1.0892 -1.0586 3.0571
C -0.9595 -1.4510 1.6390
H -2.0940 0.7754 -3.6027
H -2.9481 -0.6930 -1.8126
H 2.0299 -0.5129 3.0371
H -2.6637 -1.7418 0.3920
C 0.0211 0.2208 -0.3779
C 0.4939 1.0677 -1.4264